Bond dissociation enthalpies, calculated (isolated molecules, 298.15 K, ±2 kJ/mol)

**COc1ccc2cc(C(C)C)oc2c1**

bond  radicals formed                   bond dissociation enthalpy (kJ/mol)
C-H   COc1ccc2[c]c(C(C)C)oc2c1 + [H]    501.3
C-H   COc1[c]c2oc(C(C)C)cc2cc1 + [H]    481.5
C-H   COc1[c]cc2cc(C(C)C)oc2c1 + [H]    475.9
C-H   COc1c[c]c2cc(C(C)C)oc2c1 + [H]    473.9
C-C   COc1ccc2c[c]oc2c1 + C[CH]C        465.5
C-H   [CH2]C(C)c1cc2ccc(OC)cc2o1 + [H]  430.7
C-O   C[O] + CC(C)c1cc2cc[c]cc2o1       424.5
C-H   [CH2]Oc1ccc2cc(C(C)C)oc2c1 + [H]  407.7
C-H   COc1ccc2cc([C](C)C)oc2c1 + [H]    343.3
C-C   C[CH]c1cc2ccc(OC)cc2o1 + [CH3]    306.4
C-O   [CH3] + CC(C)c1cc2ccc([O])cc2o1   253.6

**COc1ccc2cc(C3CC3)oc2c1**

bond  radicals formed                   bond dissociation enthalpy (kJ/mol)
C-C   COc1ccc2c[c]oc2c1 + [CH]1CC1      509.5
C-H   COc1ccc2[c]c(C3CC3)oc2c1 + [H]    501.6
C-H   COc1[c]c2oc(C3CC3)cc2cc1 + [H]    481.7
C-H   COc1[c]cc2cc(C3CC3)oc2c1 + [H]    474.8
C-H   COc1c[c]c2cc(C3CC3)oc2c1 + [H]    474.0
C-H   COc1ccc2cc(C3[CH]C3)oc2c1 + [H]   455.8
C-O   C[O] + [c]1ccc2cc(C3CC3)oc2c1     424.6
C-H   [CH2]Oc1ccc2cc(C3CC3)oc2c1 + [H]  407.7
C-H   COc1ccc2cc([C]3CC3)oc2c1 + [H]    396.9
C-O   [CH3] + [O]c1ccc2cc(C3CC3)oc2c1   253.4

**COc1ccc2cc(C=O)oc2c1**

bond  radicals formed                 bond dissociation enthalpy (kJ/mol)
C-H   COc1ccc2[c]c(C=O)oc2c1 + [H]    504.2
C-H   COc1[c]c2oc(C=O)cc2cc1 + [H]    483.7
C-H   COc1[c]cc2cc(C=O)oc2c1 + [H]    476.7
C-H   COc1c[c]c2cc(C=O)oc2c1 + [H]    476.3
C-C   COc1ccc2c[c]oc2c1 + [CH]=O      444.4
C-O   C[O] + O=Cc1cc2cc[c]cc2o1       428.9
C-H   [CH2]Oc1ccc2cc(C=O)oc2c1 + [H]  410.3
C-H   COc1ccc2cc([C]=O)oc2c1 + [H]    380.9
C-O   [CH3] + [O]c1ccc2cc(C=O)oc2c1   263.2

**COc1ccc2cc(CN)oc2c1**

bond  radicals formed                 bond dissociation enthalpy (kJ/mol)
C-H   COc1ccc2[c]c(CN)oc2c1 + [H]     501.8
C-H   COc1[c]c2oc(CN)cc2cc1 + [H]     481.8
C-H   COc1[c]cc2cc(CN)oc2c1 + [H]     474.8
C-H   COc1c[c]c2cc(CN)oc2c1 + [H]     474.2
C-C   COc1ccc2c[c]oc2c1 + [CH2]N      440.1
C-O   C[O] + NCc1cc2cc[c]cc2o1        425.0
N-H   COc1ccc2cc(C[NH])oc2c1 + [H]    423.6
C-H   [CH2]Oc1ccc2cc(CN)oc2c1 + [H]   413.1
C-H   COc1ccc2cc([CH]N)oc2c1 + [H]    333.9
C-N   [CH2]c1cc2ccc(OC)cc2o1 + [NH2]  290.2
C-O   [CH3] + NCc1cc2ccc([O])cc2o1    255.8

**COc1ccc2cc(N(C)C)oc2c1**

bond  radicals formed                   bond dissociation enthalpy (kJ/mol)
C-H   COc1ccc2[c]c(N(C)C)oc2c1 + [H]    504.1
C-H   COc1[c]c2oc(N(C)C)cc2cc1 + [H]    481.1
C-H   COc1c[c]c2cc(N(C)C)oc2c1 + [H]    473.8
C-H   COc1[c]cc2cc(N(C)C)oc2c1 + [H]    473.1
C-N   COc1ccc2c[c]oc2c1 + C[N]C         441.9
C-O   C[O] + CN(C)c1cc2cc[c]cc2o1       422.5
C-H   [CH2]Oc1ccc2cc(N(C)C)oc2c1 + [H]  406.5
C-H   [CH2]N(C)c1cc2ccc(OC)cc2o1 + [H]  385.0
C-N   C[N]c1cc2ccc(OC)cc2o1 + [CH3]     253.2
C-O   [CH3] + CN(C)c1cc2ccc([O])cc2o1   239.9

**COc1ccc2cc(NC(C)=O)oc2c1**

bond  radicals formed                     bond dissociation enthalpy (kJ/mol)
C-H   COc1ccc2[c]c(NC(C)=O)oc2c1 + [H]    509.0
C-N   COc1ccc2c[c]oc2c1 + CC([NH])=O      494.5
C-H   COc1[c]c2oc(NC(C)=O)cc2cc1 + [H]    481.5
C-H   COc1c[c]c2cc(NC(C)=O)oc2c1 + [H]    475.1
C-H   COc1[c]cc2cc(NC(C)=O)oc2c1 + [H]    473.4
C-O   C[O] + CC(=O)Nc1cc2cc[c]cc2o1       423.7
C-H   [CH2]C(=O)Nc1cc2ccc(OC)cc2o1 + [H]  407.8
C-H   [CH2]Oc1ccc2cc(NC(C)=O)oc2c1 + [H]  407.3
C-C   COc1ccc2cc(N[C]=O)oc2c1 + [CH3]     374.4
N-H   COc1ccc2cc([N]C(C)=O)oc2c1 + [H]    351.6
C-N   COc1ccc2cc([NH])oc2c1 + C[C]=O      293.4
C-O   [CH3] + CC(=O)Nc1cc2ccc([O])cc2o1   248.0